Calculated heats of reaction (isolated molecules, 298.15 K, machine-learned potential, ±3 kJ/mol)

reaction: type | reaction enthalpy (kJ/mol) | ΔG (kJ/mol)
CC(C)(C)CNS(=O)(=O)Cc1ccccc1 + nitric acid (O[N+](=O)[O-]) -> CC(C)(C)CNS(=O)(=O)Cc1ccccc1[N+](=O)[O-] + water (O): nitration of the aromatic ring with nitric acid | -112 | -103
CC(C)(C)CNS(=O)(=O)Cc1ccccc1 + chlorine (ClCl) -> CC(C)(C)CNS(=O)(=O)Cc1ccccc1Cl + hydrogen chloride (Cl): chlorination of the aromatic ring | -126 | -122
CC(C)(C)CNS(=O)(=O)Cc1ccccc1 + chlorine (ClCl) -> CC(C)(C)CNS(=O)(=O)Cc1ccc(Cl)cc1 + hydrogen chloride (Cl): chlorination of the aromatic ring | -122 | -118
CC(C)(C)CNS(=O)(=O)Cc1ccccc1 + chlorine (ClCl) -> CC(C)(C)CNS(=O)(=O)C(Cl)c1ccccc1 + hydrogen chloride (Cl): chlorination of a saturated carbon | -103 | -100
C=CC(OCC=CC1CCC1)C(C)C + hydrogen ([H][H]) -> C=CC(OCC=CC(C)CC)C(C)C: opening of the four-membered ring with hydrogen | -140 | -109
C=CC(OCC=CC1CCC1)C(C)C + hydrogen chloride (Cl) -> C=CC(OCC(Cl)CC1CCC1)C(C)C: addition of hydrogen chloride to the C=C bond | -67 | -22
C=CC(OCC=CC1CCC1)C(C)C + water (O) -> CC(C)C(CCO)OCC=CC1CCC1: addition of water to the C=C bond | -38 | 11
C=CC(OCC=CC1CCC1)C(C)C + water (O) -> C=CC(OCC(O)CC1CCC1)C(C)C: addition of water to the C=C bond | -47 | 1
O=CC=CC(=O)OC[SiH3] + water (O) -> O=C(C=CC(O)O)OC[SiH3]: hydration of the carbonyl group | -23 | 25
O=CC=CC(=O)OC[SiH3] + hydrogen bromide (Br) -> O=CCC(Br)C(=O)OC[SiH3]: addition of hydrogen bromide to the C=C bond | -55 | -9
O=CC=CC(=O)OC[SiH3] + water (O) -> O=CC=CC(=O)O + OC[SiH3]: hydrolysis of the C(=O)-O bond | 23 | 17
O=CC=CC(=O)OC[SiH3] + bromine (BrBr) -> O=CC(Br)C(Br)C(=O)OC[SiH3]: addition of bromine to the C=C bond | -86 | -36
NNC1CSCN1 + hydrogen peroxide (OO) -> NNC1CS(=O)CN1 + water (O): oxidation of the sulfur atom with hydrogen peroxide | -222 | -216
NNC1CSCN1 + chlorine (ClCl) -> NNC1NCSC1Cl + hydrogen chloride (Cl): chlorination of a saturated carbon | -125 | -122
NNC1CSCN1 + chlorine (ClCl) -> NNC1CSC(Cl)N1 + hydrogen chloride (Cl): chlorination of a saturated carbon | -132 | -129
C=CCOCOCc1cccs1 + methane (C) -> ethylene (C=C) + CCOCOCc1cccs1: exchange of groups with methane | 14 | 10
C=CCOCOCc1cccs1 + nitric acid (O[N+](=O)[O-]) -> C=CCOCOCc1sccc1[N+](=O)[O-] + water (O): nitration of the aromatic ring with nitric acid | -118 | -107
C=CCOCOCc1cccs1 + hydrogen bromide (Br) -> CC(Br)COCOCc1cccs1: addition of hydrogen bromide to the C=C bond | -82 | -35
C=CCOCOCc1cccs1 + chlorine (ClCl) -> C=CCOCOC(Cl)c1cccs1 + hydrogen chloride (Cl): chlorination of a saturated carbon | -133 | -130
COC(=O)c1ccc(OC(C)=O)o1 + chlorine (ClCl) -> CC(=O)Oc1ccc(C(=O)OCCl)o1 + hydrogen chloride (Cl): chlorination of a saturated carbon | -118 | -114
COC(=O)c1ccc(OC(C)=O)o1 + methane (C) -> ethane (CC) + COC(=O)c1ccc(OC=O)o1: exchange of groups with methane | 45 | 44
COC(=O)c1ccc(OC(C)=O)o1 + water (O) -> acetic acid (CC(=O)O) + COC(=O)c1ccc(O)o1: hydrolysis of the C(=O)-O bond | -15 | -22
COC(=O)c1ccc(OC(C)=O)o1 + chlorine (ClCl) -> COC(=O)c1ccc(OC(=O)CCl)o1 + hydrogen chloride (Cl): chlorination of a saturated carbon | -92 | -88
C#Cc1ccc2ccc(NC(C)=O)cc2n1 + nitric acid (O[N+](=O)[O-]) -> C#Cc1ccc2c([N+](=O)[O-])cc(NC(C)=O)cc2n1 + water (O): nitration of the aromatic ring with nitric acid | -108 | -102
C#Cc1ccc2ccc(NC(C)=O)cc2n1 + methane (C) -> acetylene (C#C) + CC(=O)Nc1ccc2ccc(C)nc2c1: exchange of groups with methane | 19 | 16
C#Cc1ccc2ccc(NC(C)=O)cc2n1 + nitric acid (O[N+](=O)[O-]) -> C#Cc1ccc2cc([N+](=O)[O-])c(NC(C)=O)cc2n1 + water (O): nitration of the aromatic ring with nitric acid | -117 | -110
C#Cc1ccc2ccc(NC(C)=O)cc2n1 + hydrogen ([H][H]) -> C=Cc1ccc2ccc(NC(C)=O)cc2n1: hydrogenation of the C#C bond to C=C | -183 | -146
Cc1cccc(C(=O)CC(F)(F)F)c1 + nitric acid (O[N+](=O)[O-]) -> Cc1cc(C(=O)CC(F)(F)F)ccc1[N+](=O)[O-] + water (O): nitration of the aromatic ring with nitric acid | -111 | -102
Cc1cccc(C(=O)CC(F)(F)F)c1 + water (O) -> Cc1cccc(C(O)(O)CC(F)(F)F)c1: hydration of the carbonyl group | -18 | 32
Cc1cccc(C(=O)CC(F)(F)F)c1 + chlorine (ClCl) -> Cc1cccc(C(=O)C(Cl)C(F)(F)F)c1 + hydrogen chloride (Cl): chlorination of a saturated carbon | -91 | -88
Cc1cccc(C(=O)CC(F)(F)F)c1 + nitric acid (O[N+](=O)[O-]) -> Cc1cc(C(=O)CC(F)(F)F)cc([N+](=O)[O-])c1 + water (O): nitration of the aromatic ring with nitric acid | -123 | -117